Enthalpies of isomers (calculated, isolated molecules, 298.15 K, ±0.3 kcal/mol)

**C8H14N6O2**

isomer	ΔH relative to the lowest isomer listed (kcal/mol)
O/N=C/C1CCN([C@H](O)n2ncnn2)CC1	0.0
O/N=C\C1CCN([C@H](O)n2ncnn2)CC1	1.1

**C6H6F2O**

isomer	ΔH relative to the lowest isomer listed (kcal/mol)
FC(F)Cc1ccco1	0.0
C=C/C=C(/CF)C(=O)F	7.5
C=C/C=C(/C=O)C(F)F	16.9
C=C/C=C/C(=O)C(F)F	16.9
C=C/C=C(\F)C(=O)CF	23.6
C#C[C@H](C=O)CC(F)F	33.8
C#C/C=C/[C@H](O)C(F)F	41.4
C#CCO/C=C/C(F)F	53.5